# Bonds broken and formed, computed (gas phase, 298.15 K, bond dissociation enthalpies in kJ/mol, ±2 kJ/mol)

CC(=CO)c1ccncc1 + ClCl (chlorine) -> CC(=CO)c1ccnc(Cl)c1 + Cl (hydrogen chloride): ΔH -129.3 kJ/mol
  broken: C-H in CC(=CO)c1ccncc1 448.6, Cl-Cl in ClCl (chlorine) 242.0
  formed: C-Cl in CC(=CO)c1ccnc(Cl)c1 388.8, H-Cl in Cl (hydrogen chloride) 431.1